Geometry (computed, isolated molecules, Å, at the energy minimum)

17
C6H5FO4S
C -0.3082 -0.5192 -0.1905
O -0.5373 -2.8691 2.6208
F 0.5074 2.6291 -2.6249
O -0.6396 -1.6236 0.6089
H 1.5581 -1.3512 -0.8207
S 0.0343 -1.7286 2.0337
C 0.2385 1.5916 -1.8207
H 0.1156 0.2250 2.7715
C -0.9440 1.5974 -1.1026
H -1.6292 2.4253 -1.2016
C -1.2208 0.5194 -0.2700
C 0.8732 -0.5228 -0.9140
O -0.5614 -0.4627 2.7621
H 2.0592 0.5958 -2.3285
H -2.1330 0.4743 0.3054
O 1.4343 -1.5356 1.9155
C 1.1527 0.5550 -1.7446
SMILES: O=S(=O)(O)Oc1ccc(F)cc1

28
C12H10BNO4
C 2.3113 1.6132 -1.3038
C -1.4353 -0.2045 1.7391
H 1.2660 -1.5901 -0.7981
H -1.0222 -2.0603 -1.0653
H -2.9014 -0.6063 3.2717
H 1.2536 3.3417 -0.6051
H -2.8844 -3.3290 -0.0146
C -2.9746 -2.0227 1.6738
H 4.5853 0.9648 -2.5445
C 2.2820 0.2157 -1.3478
C -0.8922 -0.6123 0.5165
H -0.5815 2.0716 0.4328
C 0.2104 0.1490 -0.1060
H -1.0236 0.6573 2.2450
O -4.5148 -2.3617 3.3536
N -4.0828 -2.7656 2.2839
B 3.4554 2.4572 -1.9588
C -2.4778 -0.9054 2.3263
O 4.5567 1.9206 -2.5631
H 4.0944 4.2420 -2.3456
H 3.0733 -0.3358 -1.8427
C 1.2516 -0.5091 -0.7642
C -1.4174 -1.7475 -0.1092
C 1.2601 2.2611 -0.6443
C -2.4613 -2.4594 0.4626
C 0.2297 1.5454 -0.0523
O 3.3469 3.8128 -1.9245
O -4.5073 -3.7427 1.6846
SMILES: O=[N+]([O-])c1ccc(-c2ccc(B(O)O)cc2)cc1

24
C12H8BrNO2
H 0.9060 1.9393 -1.3620
H 0.7655 1.8007 0.9909
H -2.2410 -0.9066 -0.7749
H -3.4433 0.0237 -2.7184
C 1.5004 -1.1610 2.4059
C -0.5793 0.4481 -0.9274
C -0.7237 2.0535 -2.7390
C 0.8054 0.7300 1.1329
H 0.9054 -3.0906 1.7074
C -1.9411 1.5025 -3.1157
H -0.3050 2.8779 -3.2964
Br -2.8632 2.2168 -4.5981
N 2.2157 -1.7170 3.5600
H -0.3039 -2.1563 -0.2526
C 0.8597 -2.0272 1.5342
C 0.1823 -1.4928 0.4484
O 2.2154 -2.9317 3.6945
C -2.4907 0.4346 -2.4194
C -0.0519 1.5243 -1.6447
C 1.4869 0.2129 2.2244
O 2.7673 -0.9313 4.3164
C -1.8043 -0.0883 -1.3310
C 0.1445 -0.1116 0.2326
H 1.9930 0.8502 2.9320
SMILES: O=[N+]([O-])c1ccc(-c2ccc(Br)cc2)cc1

31
C14H13NO3
H -1.5484 1.2792 -2.6294
H -1.3537 -2.2717 0.1621
C -0.9014 1.2216 -1.7639
H -1.0703 3.6569 -2.8039
H -0.9786 -0.9169 -1.6800
C -0.0427 -3.6945 1.0655
H -2.9171 2.6721 -0.7063
C 0.2646 -0.1211 -0.1194
H -0.7732 -4.4852 1.1279
C -0.3513 -2.4572 0.5210
C 1.8872 -1.6882 0.9576
H 2.6449 -0.9202 0.8929
O 0.7082 -6.0720 2.1190
C -0.5841 -0.0193 -1.2229
H -1.6603 4.4674 0.0740
C 0.6048 -1.4378 0.4579
O -3.1186 3.5383 -1.0692
H 0.8710 3.1910 0.3314
H 1.4281 1.0034 1.2956
C 1.2375 -3.9023 1.5540
H 0.0625 4.4329 -1.6943
N 1.5717 -5.2068 2.1352
C -0.7804 3.7420 -1.7565
C 0.4623 2.2920 -0.1127
H 3.1977 -3.1244 1.8958
C -1.9504 4.3312 -0.9725
C 0.7851 1.0556 0.4274
H -2.2167 5.3049 -1.3783
O 2.6935 -5.3498 2.5996
C 2.2118 -2.9176 1.5109
C -0.3838 2.3964 -1.2184
SMILES: O=[N+]([O-])c1ccc(-c2ccc(CCO)cc2)cc1

27
C13H10ClNO2
H -1.5340 3.4131 -1.9055
C -0.2820 -2.7642 -0.8171
Cl 1.5486 -5.4624 0.5606
C 0.1044 -2.4526 1.5308
H -0.4963 -5.0596 1.6325
C -0.1160 -4.7887 0.6526
H -0.4327 -3.4201 -1.6645
H 1.6271 3.7320 0.9433
H 0.2396 -2.8652 2.5221
C 0.8969 1.7322 0.5848
H -0.3703 -0.9829 -2.0007
C -0.8593 2.9250 -1.2204
C -0.2523 -1.3893 -1.0054
C 0.0497 3.6800 -0.4964
O 0.8728 5.7786 -0.0211
H 1.5943 1.2684 1.2679
H 0.2802 -0.4264 2.1957
H -1.6019 0.9525 -1.5662
H -0.6913 -5.2961 -0.1150
O -0.6931 5.6116 -1.5090
C -0.1054 -3.3094 0.4521
C 0.9314 3.1071 0.4064
C -0.0397 -0.5272 0.0729
N 0.0788 5.1338 -0.6904
C 0.1388 -1.0785 1.3447
C -0.0071 0.9364 -0.1264
C -0.8812 1.5518 -1.0282
SMILES: O=[N+]([O-])c1ccc(-c2ccc(CCl)cc2)cc1

27
C13H10FNO2
H -1.4874 1.8798 0.3062
O 1.5784 2.6105 4.9832
C -0.6859 -2.7171 -3.9518
C 1.1476 0.2454 1.6710
C -0.4635 -1.9022 -2.7123
C 0.4997 2.1073 3.0105
H 2.0151 -0.5666 -0.8297
C -1.5553 -1.4125 -2.0003
F 0.3950 -3.5466 -4.1963
H -2.5603 -1.6634 -2.3149
C 1.3421 1.0270 2.7999
H -0.8019 -2.0755 -4.8262
C -0.5242 2.4266 2.1327
H 1.7825 -0.6132 1.5038
C 0.8226 -1.5956 -2.2777
H -1.5726 -3.3418 -3.8511
O -0.0298 3.9121 4.3408
N 0.6981 2.9400 4.2017
H 1.6740 -1.9753 -2.8232
H -2.2251 -0.2629 -0.3235
C 1.0105 -0.8109 -1.1476
H -1.1494 3.2829 2.3300
C -0.7067 1.6317 1.0113
C 0.1231 0.5333 0.7635
C -1.3672 -0.6166 -0.8788
C -0.0796 -0.3060 -0.4353
H 2.1201 0.8095 3.5141
SMILES: O=[N+]([O-])c1ccc(-c2ccc(CF)cc2)cc1